Calculated vibrations (gas phase, harmonic)

CC(C)N1C[C@H](C(F)(F)F)CC1=O, C8H12F3NO:

Frequencies (harmonic, cm-1): 18, 49, 64, 104, 128, 176, 210, 239, 260, 266, 283, 330, 392, 424, 444, 500, 544, 574, 608, 623, 642, 693, 778, 854, 892, 935, 939, 960, 975, 1040, 1068, 1090, 1130, 1157, 1165, 1197, 1209, 1217, 1256, 1282, 1295, 1305, 1310, 1344, 1371, 1400, 1407, 1423, 1436, 1468, 1482, 1493, 1500, 1510, 1517, 1543, 1770, 3026, 3037, 3040, 3075, 3086, 3092, 3107, 3113, 3121, 3127, 3130, 3150
Zero-point energy: 126.4 kcal/mol
Entropy at 298.15 K (vibrations below 60 cm^-1 counted as 60): 472.2 J/(mol K)
Rotational constants (GHz): 1.387, 0.472, 0.412

C=Cc1ccc(CC(=O)c2ccnnc2[Si](C)(C)C)cc1C, C18H22N2OSi:

Frequencies (harmonic, cm-1): 8, 21, 39, 47, 71, 78, 95, 109, 121, 138, 146, 158, 168, 177, 181, 192, 196, 212, 216, 241, 250, 260, 291, 322, 350, 366, 389, 393, 441, 452, 484, 504, 522, 536, 590, 598, 640, 659, 684, 693, 701, 705, 709, 749, 755, 767, 776, 784, 799, 812, 848, 868, 872, 874, 876, 911, 936, 941, 969, 971, 990, 1014, 1017, 1024, 1051, 1063, 1066, 1129, 1133, 1152, 1160, 1179, 1192, 1229, 1267, 1282, 1285, 1294, 1295, 1306, 1318, 1331, 1340, 1347, 1419, 1435, 1451, 1454, 1455, 1459, 1462, 1467, 1474, 1480, 1482, 1495, 1501, 1539, 1571, 1608, 1614, 1660, 1678, 1744, 3025, 3030, 3030, 3036, 3061, 3098, 3101, 3106, 3110, 3117, 3128, 3133, 3136, 3142, 3151, 3164, 3168, 3170, 3189, 3192, 3209, 3244
Zero-point energy: 223.5 kcal/mol
Entropy at 298.15 K (vibrations below 60 cm^-1 counted as 60): 674.5 J/(mol K)
Rotational constants (GHz): 0.393, 0.169, 0.157

Cc1cc(C(=O)O)n[nH]1, C5H6N2O2:

Frequencies (harmonic, cm-1): 60, 88, 147, 168, 298, 328, 398, 538, 543, 629, 644, 673, 682, 756, 791, 843, 994, 1003, 1040, 1070, 1117, 1197, 1233, 1313, 1366, 1419, 1448, 1471, 1496, 1507, 1531, 1621, 1839, 3049, 3114, 3151, 3284, 3668, 3719
Zero-point energy: 71.8 kcal/mol
Entropy at 298.15 K (vibrations below 60 cm^-1 counted as 60): 376.6 J/(mol K)
Rotational constants (GHz): 4.576, 1.041, 0.852

CC(=O)O[SiH2]CP(C)C, C5H13O2PSi:

Frequencies (harmonic, cm-1): 34, 43, 70, 114, 120, 141, 163, 198, 220, 227, 257, 287, 331, 379, 533, 591, 610, 648, 691, 717, 728, 766, 779, 806, 830, 872, 889, 940, 958, 965, 988, 1040, 1067, 1074, 1120, 1293, 1316, 1331, 1408, 1414, 1466, 1468, 1476, 1478, 1481, 1487, 1780, 2272, 2280, 3012, 3021, 3024, 3064, 3095, 3109, 3112, 3123, 3127, 3140, 3183
Zero-point energy: 108.9 kcal/mol
Entropy at 298.15 K (vibrations below 60 cm^-1 counted as 60): 470.7 J/(mol K)
Rotational constants (GHz): 1.739, 0.728, 0.666

C=C(/C=C/C(=O)OC)CN, C7H11NO2:

Frequencies (harmonic, cm-1): 48, 75, 93, 123, 158, 184, 211, 228, 303, 309, 325, 372, 477, 520, 564, 685, 744, 769, 802, 881, 908, 911, 938, 945, 996, 1015, 1056, 1132, 1186, 1190, 1209, 1227, 1292, 1316, 1344, 1396, 1406, 1445, 1478, 1488, 1496, 1508, 1658, 1668, 1690, 1779, 3036, 3065, 3073, 3146, 3154, 3165, 3180, 3213, 3244, 3507, 3594
Zero-point energy: 110.0 kcal/mol
Entropy at 298.15 K (vibrations below 60 cm^-1 counted as 60): 436.6 J/(mol K)
Rotational constants (GHz): 3.618, 0.512, 0.452